Computed conformers (gas phase, atoms numbered as in the SMILES, hydrogens last, machine-learned potential, ±0.4 kJ/mol)

C[S@](=O)c1ccc(S(C)(=O)=O)o1:

{"conformer": "1", "shape": "C1-S2-C4-C5 117°; C6-C7-S8-C9 111°", "relative_energy_kj_per_mol": 0.00}
{"conformer": "2", "shape": "C1-S2-C4-C5 -132°; C6-C7-S8-C9 -113°", "relative_energy_kj_per_mol": 1.33}

C=C[C@H]1CCN(OC)C(=O)C1:

{"conformer": "1", "shape": "C1-C2-C3-C4 -118°; C5-N6-O7-C8 -128°", "relative_energy_kj_per_mol": 0.00}
{"conformer": "2", "shape": "C1-C2-C3-C4 120°; C5-N6-O7-C8 129°", "relative_energy_kj_per_mol": 0.67}
{"conformer": "3", "shape": "C1-C2-C3-C4 -122°; C5-N6-O7-C8 127°", "relative_energy_kj_per_mol": 1.85}
{"conformer": "4", "shape": "C1-C2-C3-C4 -118°; C5-N6-O7-C8 94°", "relative_energy_kj_per_mol": 3.44}
{"conformer": "5", "shape": "C1-C2-C3-C4 112°; C5-N6-O7-C8 -126°", "relative_energy_kj_per_mol": 4.36}

Cc1cnc2[nH]nc(/C=C\c3ncn[nH]3)c2c1NN:

{"conformer": "1", "shape": "N7-C8-C9-C10 -30°; C9-C10-C11-N12 -165°; C16-C17-N18-N19 -54°; C17-N18-N19-H30 89°; hydrogen bond N15-H···N7 1.93 Å", "relative_energy_kj_per_mol": 0.00}
{"conformer": "2", "shape": "N7-C8-C9-C10 24°; C9-C10-C11-N12 169°; C16-C17-N18-N19 57°; C17-N18-N19-H30 -89°; hydrogen bond N15-H···N7 1.92 Å", "relative_energy_kj_per_mol": 0.03}
{"conformer": "3", "shape": "N7-C8-C9-C10 -32°; C9-C10-C11-N12 -164°; C16-C17-N18-N19 -145°; C17-N18-N19-H30 -149°; hydrogen bond N15-H···N7 1.92 Å", "relative_energy_kj_per_mol": 6.70}
{"conformer": "4", "shape": "N7-C8-C9-C10 -26°; C9-C10-C11-N12 -167°; C16-C17-N18-N19 133°; C17-N18-N19-H30 -93°; hydrogen bond N15-H···N7 1.91 Å", "relative_energy_kj_per_mol": 9.03}
{"conformer": "5", "shape": "N7-C8-C9-C10 125°; C9-C10-C11-N12 144°; C16-C17-N18-N19 142°; C17-N18-N19-H30 -102°; hydrogen bond N19-H···N12 2.29 Å", "relative_energy_kj_per_mol": 9.85}

C=Cc1ccncc1C1CC1:

{"conformer": "1", "shape": "C1-C2-C3-C4 26°; C7-C8-C9-C10 105°", "relative_energy_kj_per_mol": 0.00}
{"conformer": "2", "shape": "C1-C2-C3-C4 23°; C7-C8-C9-C10 -40°", "relative_energy_kj_per_mol": 0.91}